## Geometry (computed, gas phase, Å, at the energy minimum)

19
C8H9NO
H -3.252 3.108 0.339
C 0.661 -2.040 0.282
C 0.142 -0.660 0.683
O -2.128 1.107 1.252
C -0.440 1.534 -0.400
C 1.350 -1.255 1.361
H 1.234 -1.588 2.381
H -0.146 2.275 -1.133
N -2.359 2.913 -0.074
H 2.314 -0.837 1.111
H -0.777 -0.651 1.243
C 0.346 0.461 -0.239
H 0.040 -2.864 0.600
C -1.698 1.795 0.341
C 1.874 -2.377 -2.044
C 1.319 -2.228 -0.983
H -2.073 3.426 -0.884
H 1.234 0.398 -0.860
H 2.361 -2.518 -2.976

Structure: C#C[C@H]1C[C@H]1/C=C\C(N)=O

19
C8H9NO
C 0.756 -1.062 -2.954
H 0.700 -1.874 -5.071
C -0.835 -0.211 0.356
H -0.544 0.453 4.751
O -1.514 -0.999 2.984
C 0.692 0.954 -1.398
H 1.384 -1.086 -0.908
H 1.294 1.364 -0.603
C -0.346 0.394 1.440
C -0.479 0.098 -1.041
H 0.608 1.569 -2.280
C 0.782 -0.537 -1.617
N -0.238 0.666 3.820
H 0.349 1.221 1.364
H -1.542 -1.017 0.520
C 0.724 -1.491 -4.081
C -0.768 -0.056 2.794
H -1.308 0.110 -1.734
H 0.284 1.505 3.657

Structure: C#C[C@H]1C[C@@H]1/C=C/C(N)=O

32
C13H13N3O3
C -1.386 -3.151 2.078
H -1.828 -4.096 1.798
H 2.786 2.069 -3.159
H -1.235 1.762 -4.588
C 0.165 0.428 -1.815
O -0.197 -0.429 -0.777
H 1.244 -0.411 5.026
N -0.516 -1.354 5.172
H -1.517 -3.564 4.177
C 0.809 2.001 -4.000
C -0.804 0.727 -2.754
C 1.462 0.903 -1.951
H -0.006 0.523 5.518
O 0.499 1.044 0.789
N 0.413 -0.392 5.610
H -1.128 -2.475 0.047
H 1.836 3.492 -4.852
O 0.114 3.391 -5.761
N 1.216 2.744 -5.135
C -0.484 1.516 -3.855
H 2.209 0.670 -1.207
H 0.148 3.049 -6.657
C -0.996 -2.248 1.092
C -0.428 -1.040 1.482
C -0.246 -0.731 2.831
H 0.191 0.224 3.082
C 1.778 1.693 -3.043
C 0.015 -0.017 0.498
H -0.464 -2.176 5.750
H -1.805 0.343 -2.622
C -1.209 -2.855 3.419
C -0.635 -1.638 3.811

Structure: NNc1cccc(C(=O)Oc2ccc(NO)cc2)c1

37
C11H19N3O3S
H 0.402 1.336 2.208
H -0.497 -1.212 -2.626
C -1.008 -0.218 -0.340
C 0.576 -0.725 2.267
H 0.936 0.272 -0.461
C -2.689 3.532 -0.483
H 1.534 -2.609 -2.899
H 2.128 0.433 -2.763
N -0.433 -1.201 3.191
C 1.651 -1.690 -2.342
H 5.121 -1.668 -1.096
N 0.301 0.540 1.589
H -1.672 -2.034 1.753
H -1.839 4.081 -0.881
H -2.483 -1.592 3.248
H -0.488 -0.574 3.985
C -1.327 2.046 0.681
O -1.973 -0.841 -0.743
H 4.387 -0.766 -2.436
H 4.467 -2.544 -2.490
C -1.024 0.584 0.982
H -3.038 4.020 0.423
O -0.775 2.970 1.224
N 0.169 -0.112 -0.996
H -2.310 0.799 2.688
H -3.057 -0.047 1.317
C -1.733 -1.267 2.529
O -2.314 2.177 -0.203
S 2.765 -1.766 -0.967
H 1.357 -0.438 -4.174
C -2.143 0.060 1.899
H -3.483 3.465 -1.217
C 0.417 -0.830 -2.199
C 4.334 -1.678 -1.846
H 1.526 -0.623 2.786
H 0.697 -1.492 1.497
C 1.516 -0.389 -3.107

Structure: COC(=O)[C@]1(C(=O)N[C@H]2C[C@H]2SC)CCNCN1

37
C11H19N3O3S
H 0.301 -1.873 -2.775
C -0.771 -1.693 -2.878
C 2.345 -0.080 1.013
C -0.828 -0.002 -1.019
H -2.466 -2.581 -2.174
N 1.001 -0.121 0.551
H 3.390 0.325 2.921
H -0.281 0.921 4.432
H -1.502 3.794 0.224
C 2.603 -0.274 2.483
O -2.531 1.416 -0.067
H -2.131 -0.033 -2.726
C 0.599 1.010 3.800
H -0.461 0.443 -3.096
H 4.070 -1.465 1.302
H 2.421 -2.236 1.473
C 0.692 0.086 -0.746
H -0.109 -2.591 -0.480
O 1.504 0.353 -1.613
N -1.466 -2.649 -2.020
H -2.347 3.704 -1.330
C -1.171 -2.378 -0.627
H -2.403 -0.823 -0.045
H -0.690 4.369 -1.260
H 0.313 1.440 2.842
C -1.479 1.324 -0.650
H 1.329 1.647 4.292
N -1.415 -1.018 -0.155
O -0.778 2.365 -1.097
C -1.377 3.642 -0.844
C 3.016 -1.335 1.492
S 1.259 -0.653 3.572
H -1.035 -1.889 -3.916
H 0.272 -0.492 1.148
H -1.741 -3.056 0.004
C -1.078 -0.243 -2.518
H 2.945 0.645 0.486

Structure: COC(=O)[C@]1(C(=O)N[C@@H]2C[C@@H]2SC)CCNCN1

35
C11H15N2O4PS2
P -1.819 1.223 -0.050
H 4.982 -1.966 0.327
H -1.311 -1.750 -0.015
H -2.847 -0.790 0.976
H -4.040 0.805 2.346
C -3.682 -0.574 -1.016
C 0.947 2.223 -0.880
N 2.073 2.808 -0.729
C -1.360 1.804 1.662
O 1.942 4.180 -0.941
H -0.472 2.428 1.546
H -2.882 -1.051 -1.582
C -0.354 0.149 -0.373
C 0.862 0.764 -0.736
S -4.544 0.873 1.107
C 1.928 -1.390 -0.850
N 4.090 -2.437 0.325
H 2.920 0.464 -1.271
O 4.225 -1.604 -2.004
C -3.163 0.002 0.298
H 0.055 2.798 -1.117
H 0.691 -3.099 -0.461
C 0.734 -2.021 -0.519
O -1.942 0.136 3.267
O 2.934 -3.680 -1.474
H 4.138 -3.387 0.664
C -0.393 -1.247 -0.281
H -4.105 0.216 -1.637
C 1.998 -0.013 -0.971
H 2.835 4.503 -0.799
H -0.067 0.246 2.558
H -4.460 -1.311 -0.820
C -1.092 0.654 2.575
S 3.370 -2.361 -1.150
H -2.190 2.405 2.027

Structure: C[C@H](S)[P@@](CC=O)c1ccc(S(N)(=O)=O)cc1/C=N/O